A relaxed molecule, calculated positions (bohr). Atoms in the order of the SMILES, hydrogens last

**CC/C(=C/OC)C1CC1**

atom x y z
C1 -4.253 -1.631 -2.815
C2 -3.419 0.251 -0.792
C3 -0.701 -0.093 -0.044
C4 -0.134 -0.788 2.318
O5 2.264 -1.305 3.097
C6 2.509 -1.447 5.758
C7 1.259 0.253 -2.028
C8 3.561 1.827 -1.525
C9 1.539 2.807 -3.264
H10 -6.216 -1.324 -3.351
H11 -3.100 -1.442 -4.511
H12 -4.062 -3.564 -2.129
H13 -4.624 0.062 0.871
H14 -3.687 2.167 -1.518
H15 -1.593 -1.024 3.741
H16 4.445 -1.997 6.148
H17 1.228 -2.862 6.542
H18 2.122 0.378 6.637
H19 1.538 -1.348 -3.275
H20 3.708 2.671 0.324
H21 5.329 1.225 -2.344
H22 1.928 2.870 -5.266
H23 0.354 4.315 -2.567

Double bond: C3=C4